Calculated positions (Å), a molecule relaxed and distorted. Atoms in the order of the SMILES, hydrogens last

## O=[N+]([O-])c1ccc(/N=C/C=C/O)cc1

Relaxed:
atom  x (Å)   y (Å)   z (Å)
O1    -2.763  3.044   -3.036
N2    -3.098  2.034   -2.432
O3    -4.251  1.648   -2.309
C4    -2.042  1.233   -1.809
C5    -2.392  0.088   -1.112
C6    -1.391  -0.663  -0.515
C7    -0.057  -0.260  -0.611
N8    0.956   -1.042  -0.032
C9    1.303   -0.775  1.168
C10   2.332   -1.526  1.849
C11   2.669   -1.215  3.108
O12   3.603   -1.826  3.861
C13   0.271   0.891   -1.332
C14   -0.725  1.647   -1.931
H15   -3.430  -0.197  -1.040
H16   -1.633  -1.564  0.029
H17   0.829   0.038   1.728
H18   2.809   -2.335  1.311
H19   2.193   -0.407  3.646
H20   4.005   -2.538  3.357
H21   1.307   1.183   -1.416
H22   -0.495  2.544   -2.484

10.564 eV higher:
atom  x (Å)   y (Å)   z (Å)
O1    -2.718  2.906   -3.110
N2    -3.212  2.105   -2.310
O3    -4.083  1.637   -2.304
C4    -1.981  1.320   -1.855
C5    -2.460  0.051   -1.021
C6    -1.337  -0.654  -0.510
C7    0.048   -0.318  -0.444
N8    0.890   -1.071  -0.167
C9    1.314   -0.762  1.163
C10   2.258   -1.582  1.932
C11   2.597   -1.118  3.169
O12   3.590   -1.797  3.851
C13   0.139   0.829   -1.295
C14   -0.882  1.613   -1.988
H15   -3.453  -0.213  -1.186
H16   -1.557  -1.631  -0.008
H17   0.856   0.072   1.782
H18   2.859   -2.371  1.294
H19   2.150   -0.428  3.691
H20   4.002   -2.549  3.314
H21   1.261   1.167   -1.465
H22   -0.610  2.486   -2.482